Electron affinities of radicals (computed, gas phase, 298.15 K, ±1.9 kJ/mol)

{"radical": "COc1cc([S])on1", "anion": "COc1cc([S-])on1", "electron_affinity_kj_per_mol": 275.4}